**Reaction thermochemistry (calculated, gas phase, 298.15 K, ±0.8 kcal/mol)**

reaction: type, reaction enthalpy (kcal/mol), ΔG (kcal/mol)
FCC1CC=CCC1c1cccc(F)c1 ⇌ FCC=Cc1cccc(F)c1 + 1,3-butadiene (C=CC=C): reverse of the Diels-Alder reaction with 1,3-butadiene, 38.7, 23.4
FCC=Cc1cc(F)ccc1Cl + hydrogen chloride (Cl) ⇌ FCC=Cc1cccc(F)c1 + chlorine (ClCl): reverse of the chlorination of the aromatic ring, 27.8, 27.3
FCC(Cl)Cc1cccc(F)c1 ⇌ FCC=Cc1cccc(F)c1 + hydrogen chloride (Cl): reverse of the addition of hydrogen chloride to the C=C bond, 13.7, 2.2
Fc1cccc(C=CC(F)Cl)c1 + hydrogen chloride (Cl) ⇌ FCC=Cc1cccc(F)c1 + chlorine (ClCl): reverse of the chlorination of a saturated carbon, 30.7, 30.0
OC(Cc1ccccc1)c1ccc(F)cc1 ⇌ Fc1ccc(C=Cc2ccccc2)cc1 + water (O): reverse of the addition of water to the C=C bond, 6.2, -5.6
styrene (C=Cc1ccccc1) + Cc1ccc(F)cc1 ⇌ Fc1ccc(C=Cc2ccccc2)cc1 + methane (C): reverse of the exchange of groups with methane, -7.6, -4.6
OC(Cc1ccc(F)cc1)c1ccccc1 ⇌ Fc1ccc(C=Cc2ccccc2)cc1 + water (O): reverse of the addition of water to the C=C bond, 6.2, -5.6
Fc1ccc(C=Cc2cccc(Cl)c2)cc1 + hydrogen chloride (Cl) ⇌ Fc1ccc(C=Cc2ccccc2)cc1 + chlorine (ClCl): reverse of the chlorination of the aromatic ring, 29.5, 28.8
OC(CCCl)c1cccc(F)c1 ⇌ Fc1cccc(C=CCCl)c1 + water (O): reverse of the addition of water to the C=C bond, 9.5, -2.3
OCC=Cc1cccc(F)c1 + hydrogen chloride (Cl) ⇌ Fc1cccc(C=CCCl)c1 + water (O): reverse of the exchange of chlorine for hydroxyl, -5.9, -6.4
OC(CCl)Cc1cccc(F)c1 ⇌ Fc1cccc(C=CCCl)c1 + water (O): reverse of the addition of water to the C=C bond, 10.6, -1.6
Fc1cccc(CC(Br)CCl)c1 ⇌ Fc1cccc(C=CCCl)c1 + hydrogen bromide (Br): reverse of the addition of hydrogen bromide to the C=C bond, 15.9, 4.0
O=[N+]([O-])c1ccc(C=Cc2cccc(F)c2)o1 + water (O) ⇌ Fc1cccc(C=Cc2ccco2)c1 + nitric acid (O[N+](=O)[O-]): reverse of the nitration of the aromatic ring with nitric acid, 26.0, 24.3
OC(Cc1cccc(F)c1)c1ccco1 ⇌ Fc1cccc(C=Cc2ccco2)c1 + water (O): reverse of the addition of water to the C=C bond, 4.3, -7.6
Fc1cc(Cl)cc(C=Cc2ccco2)c1 + hydrogen chloride (Cl) ⇌ Fc1cccc(C=Cc2ccco2)c1 + chlorine (ClCl): reverse of the chlorination of the aromatic ring, 28.9, 28.3
C=Cc1cccc(F)c1 + 2-methylfuran (Cc1ccco1) ⇌ Fc1cccc(C=Cc2ccco2)c1 + methane (C): reverse of the exchange of groups with methane, -8.4, -5.8
NC(=O)CC=Cc1cccc(C(N)=O)c1 ⇌ N#CCC=Cc1cccc(C(N)=O)c1 + water (O): reverse of the addition of water to the C≡N bond, 20.1, 7.0
N#CCC=Cc1cccc(C(N)=O)c1[N+](=O)[O-] + water (O) ⇌ N#CCC=Cc1cccc(C(N)=O)c1 + nitric acid (O[N+](=O)[O-]): reverse of the nitration of the aromatic ring with nitric acid, 22.2, 20.4
N#CCC1CC=CCC1c1cccc(C(N)=O)c1 ⇌ N#CCC=Cc1cccc(C(N)=O)c1 + 1,3-butadiene (C=CC=C): reverse of the Diels-Alder reaction with 1,3-butadiene, 40.0, 24.6
N#CCCC(Br)c1cccc(C(N)=O)c1 ⇌ N#CCC=Cc1cccc(C(N)=O)c1 + hydrogen bromide (Br): reverse of the addition of hydrogen bromide to the C=C bond, 16.2, 4.4
C=COc1ccccc1 + Cc1cccc(CC#N)c1 ⇌ N#CCc1cccc(C=COc2ccccc2)c1 + methane (C): reverse of the exchange of groups with methane, -8.0, -3.9
N#CCc1cccc(CC(O)Oc2ccccc2)c1 ⇌ N#CCc1cccc(C=COc2ccccc2)c1 + water (O): reverse of the addition of water to the C=C bond, 14.2, 2.6
N#CCc1cccc(C2CC=CCC2Oc2ccccc2)c1 ⇌ N#CCc1cccc(C=COc2ccccc2)c1 + 1,3-butadiene (C=CC=C): reverse of the Diels-Alder reaction with 1,3-butadiene, 37.4, 22.2
N#CCc1cccc(C(Cl)COc2ccccc2)c1 ⇌ N#CCc1cccc(C=COc2ccccc2)c1 + hydrogen chloride (Cl): reverse of the addition of hydrogen chloride to the C=C bond, 9.7, -1.4
N#Cc1cccc(CC(Br)CC(=O)O)c1 ⇌ N#Cc1cccc(C=CCC(=O)O)c1 + hydrogen bromide (Br): reverse of the addition of hydrogen bromide to the C=C bond, 15.6, 3.6
N#Cc1cccc(C=CCC(=O)O)c1[N+](=O)[O-] + water (O) ⇌ N#Cc1cccc(C=CCC(=O)O)c1 + nitric acid (O[N+](=O)[O-]): reverse of the nitration of the aromatic ring with nitric acid, 21.5, 20.1
C=Cc1cccc(C#N)c1 + propionic acid (CCC(=O)O) ⇌ N#Cc1cccc(C=CCC(=O)O)c1 + methane (C): reverse of the exchange of groups with methane, -3.9, -1.3
acetic acid (CC(=O)O) + CC=Cc1cccc(C#N)c1 ⇌ N#Cc1cccc(C=CCC(=O)O)c1 + methane (C): reverse of the exchange of groups with methane, -1.1, 1.9
NC(=O)CC(Br)c1ccccc1 ⇌ NC(=O)C=Cc1ccccc1 + hydrogen bromide (Br): reverse of the addition of hydrogen bromide to the C=C bond, 13.1, 2.0
NC(=O)C=Cc1ccc(Cl)cc1 + hydrogen chloride (Cl) ⇌ NC(=O)C=Cc1ccccc1 + chlorine (ClCl): reverse of the chlorination of the aromatic ring, 29.3, 29.0
ammonia (N) + O=C(O)C=Cc1ccccc1 ⇌ NC(=O)C=Cc1ccccc1 + water (O): reverse of the hydrolysis of the C(=O)-N bond, -0.4, -0.9
NC(=O)C(Br)Cc1ccccc1 ⇌ NC(=O)C=Cc1ccccc1 + hydrogen bromide (Br): reverse of the addition of hydrogen bromide to the C=C bond, 13.0, 1.3
NC(=O)c1cccc(C2CC=CCC2CCO)c1 ⇌ NC(=O)c1cccc(C=CCCO)c1 + 1,3-butadiene (C=CC=C): reverse of the Diels-Alder reaction with 1,3-butadiene, 35.9, 20.7
Cc1cccc(C=CCCO)c1 + formamide (NC=O) ⇌ NC(=O)c1cccc(C=CCCO)c1 + methane (C): reverse of the exchange of groups with methane, -8.2, -4.9
NC(=O)c1ccc(Cl)c(C=CCCO)c1 + hydrogen chloride (Cl) ⇌ NC(=O)c1cccc(C=CCCO)c1 + chlorine (ClCl): reverse of the chlorination of the aromatic ring, 28.8, 28.0
NC(=O)c1cccc(C(Br)CCCO)c1 ⇌ NC(=O)c1cccc(C=CCCO)c1 + hydrogen bromide (Br): reverse of the addition of hydrogen bromide to the C=C bond, 13.0, 2.0
Nc1cccc(C(Br)C(N)Br)c1 ⇌ NC=Cc1cccc(N)c1 + bromine (BrBr): reverse of the addition of bromine to the C=C bond, 25.8, 14.2
NC=Cc1ccc([N+](=O)[O-])c(N)c1 + water (O) ⇌ NC=Cc1cccc(N)c1 + nitric acid (O[N+](=O)[O-]): reverse of the nitration of the aromatic ring with nitric acid, 33.4, 31.7
NCC(O)c1cccc(N)c1 ⇌ NC=Cc1cccc(N)c1 + water (O): reverse of the addition of water to the C=C bond, 4.9, -6.4
NC=Cc1cccc(N)c1Cl + hydrogen chloride (Cl) ⇌ NC=Cc1cccc(N)c1 + chlorine (ClCl): reverse of the chlorination of the aromatic ring, 30.5, 29.7
NC1CC=CCC1c1ccccc1 ⇌ NC=Cc1ccccc1 + 1,3-butadiene (C=CC=C): reverse of the Diels-Alder reaction with 1,3-butadiene, 34.2, 19.6
NC(Br)Cc1ccccc1 ⇌ NC=Cc1ccccc1 + hydrogen bromide (Br): reverse of the addition of hydrogen bromide to the C=C bond, 15.6, 4.7
NC=Cc1cccc(Cl)c1 + hydrogen chloride (Cl) ⇌ NC=Cc1ccccc1 + chlorine (ClCl): reverse of the chlorination of the aromatic ring, 29.9, 29.4
NCCc1ccccc1 ⇌ NC=Cc1ccccc1 + hydrogen ([H][H]): reverse of the hydrogenation of the C=C bond, 21.7, 13.3
NCC(Br)C(Br)c1cccc(-c2ccccc2)c1 ⇌ NCC=Cc1cccc(-c2ccccc2)c1 + bromine (BrBr): reverse of the addition of bromine to the C=C bond, 28.1, 15.4
NCCC(O)c1cccc(-c2ccccc2)c1 ⇌ NCC=Cc1cccc(-c2ccccc2)c1 + water (O): reverse of the addition of water to the C=C bond, 10.7, -1.7
NC(Cl)C=Cc1cccc(-c2ccccc2)c1 + hydrogen chloride (Cl) ⇌ NCC=Cc1cccc(-c2ccccc2)c1 + chlorine (ClCl): reverse of the chlorination of a saturated carbon, 35.3, 34.0
NCC(Br)Cc1cccc(-c2ccccc2)c1 ⇌ NCC=Cc1cccc(-c2ccccc2)c1 + hydrogen bromide (Br): reverse of the addition of hydrogen bromide to the C=C bond, 16.8, 4.9